Conformers (calculated, gas phase, atoms numbered as in the SMILES, hydrogens last, ±0.1 kcal/mol)

C1CC[C@H]2[C@@H](C1)[C@H]1CCCS[C@H]21:

| conformer | shape | energy above the lowest (kcal/mol) |
| --- | --- | --- |
| 1 | differs in other angles | 0.00 |
| 2 | differs in other angles | 2.83 |
| 3 | differs in other angles | 3.25 |

C1CC[C@H]2[C@@H](C1)[C@H]1CCCS[C@@H]21:

| conformer | shape | energy above the lowest (kcal/mol) |
| --- | --- | --- |
| 1 | differs in other angles | 0.00 |
| 2 | differs in other angles | 0.91 |

FC(F)(F)C1=C[C@H]([C@H]2CO2)C1:

| conformer | shape | energy above the lowest (kcal/mol) |
| --- | --- | --- |
| 1 | F1-C2-C5-C6 -121°; C6-C7-C8-C9 -20° | 0.00 |
| 2 | F1-C2-C5-C6 -1°; C6-C7-C8-C9 106° | 0.03 |
| 3 | F1-C2-C5-C6 -118°; C6-C7-C8-C9 -137° | 0.23 |

18
FC(F)(F)C1=C[C@H]([C@H]2CO2)C1 conformer 1, 0.00 kcal/mol
F 0.4592 1.2018 -3.3310
C 0.9628 1.2985 -2.0933
F 2.1971 0.7764 -2.1364
F 1.0848 2.5965 -1.8066
C 0.1133 0.5973 -1.1007
C -0.5210 1.0093 0.0015
C -1.0876 -0.3640 0.2941
C -0.6539 -1.0212 1.5689
C 0.5612 -0.6199 2.2744
O -0.7314 -0.2230 2.7497
C -0.3324 -0.8417 -0.9960
H -0.6080 1.9599 0.5048
H -2.1730 -0.4182 0.1987
H -1.0011 -2.0406 1.7063
H 1.1652 0.1850 1.8755
H 1.0733 -1.3380 2.9008
H 0.4627 -1.5620 -0.8082
H -0.9712 -1.1962 -1.8024

18
FC(F)(F)C1=C[C@H]([C@H]2CO2)C1 conformer 2, 0.03 kcal/mol
F -1.3547 -1.9744 2.6972
C -1.2007 -0.6543 2.5692
F -0.2929 -0.2635 3.4742
F -2.3602 -0.0761 2.9086
C -0.7876 -0.2819 1.1942
C -0.5400 -1.0023 0.0959
C -0.1954 0.2205 -0.7362
C 1.2214 0.2928 -1.2081
C 1.5812 0.0369 -2.6008
O 1.5321 1.3725 -2.0891
C -0.5043 1.0557 0.5536
H -0.5637 -2.0598 -0.1211
H -0.8737 0.4232 -1.5653
H 1.9744 0.1159 -0.4452
H 2.5727 -0.3227 -2.8415
H 0.7992 -0.2062 -3.3094
H 0.3505 1.5993 0.9529
H -1.3583 1.7244 0.4708

18
FC(F)(F)C1=C[C@H]([C@H]2CO2)C1 conformer 3, 0.23 kcal/mol
F 3.2971 0.8474 -1.2203
C 2.1654 1.5056 -0.9279
F 1.9209 2.3496 -1.9331
F 2.4159 2.2370 0.1645
C 1.0356 0.5702 -0.7129
C -0.1275 0.3938 -1.3451
C -0.5395 -0.7577 -0.4435
C -1.7939 -0.5605 0.3545
C -1.8923 -0.9558 1.7568
O -1.7469 0.4202 1.3891
C 0.8194 -0.5293 0.2991
H -0.6014 0.8812 -2.1839
H -0.5906 -1.7173 -0.9619
H -2.7105 -0.5340 -0.2267
H -1.0266 -1.3885 2.2430
H -2.8547 -1.2173 2.1762
H 0.7134 -0.1809 1.3240
H 1.5162 -1.3636 0.2483

FC(F)(F)C1=C[C@H]([C@@H]2CO2)C1:

| conformer | shape | energy above the lowest (kcal/mol) |
| --- | --- | --- |
| 1 | F1-C2-C5-C6 0°; C6-C7-C8-C9 154° | 0.00 |
| 2 | F1-C2-C5-C6 123°; C6-C7-C8-C9 29° | 0.38 |
| 3 | F1-C2-C5-C6 -123°; C6-C7-C8-C9 -75° | 0.76 |

18
FC(F)(F)C1=C[C@H]([C@@H]2CO2)C1 conformer 1, 0.00 kcal/mol
F -0.0494 2.8674 2.3045
C -0.6817 2.5988 1.1606
F -0.2431 3.4700 0.2408
F -1.9835 2.8567 1.3466
C -0.4613 1.1982 0.7268
C 0.2326 0.1813 1.2478
C -0.1388 -0.7654 0.1211
C 0.9963 -1.2398 -0.7291
C 0.9283 -2.5072 -1.4526
O 1.6955 -2.3889 -0.2501
C -0.9548 0.4321 -0.4772
H 0.8396 0.0656 2.1327
H -0.7499 -1.6138 0.4298
H 1.6449 -0.4602 -1.1186
H 0.0356 -3.1136 -1.3636
H 1.5120 -2.6444 -2.3531
H -2.0298 0.2726 -0.5265
H -0.5925 0.7908 -1.4399

18
FC(F)(F)C1=C[C@H]([C@@H]2CO2)C1 conformer 2, 0.38 kcal/mol
F -2.5457 2.0275 0.7014
C -1.2515 2.3597 0.6294
F -0.9659 3.0494 1.7437
F -1.1033 3.1901 -0.4057
C -0.3859 1.1630 0.4985
C 0.5169 0.7944 -0.4138
C 0.8756 -0.4789 0.3283
C 0.6195 -1.7889 -0.3517
C 0.6440 -1.9380 -1.8052
O -0.5958 -1.8843 -1.0939
C -0.2106 -0.0503 1.3777
H 0.8717 1.2466 -1.3277
H 1.8863 -0.4738 0.7407
H 0.8295 -2.6681 0.2495
H 0.8488 -1.0720 -2.4221
H 0.8787 -2.8996 -2.2421
H -1.0708 -0.7165 1.4093
H 0.1585 0.1398 2.3837

18
FC(F)(F)C1=C[C@H]([C@@H]2CO2)C1 conformer 3, 0.76 kcal/mol
F -1.5041 2.4843 2.0196
C -1.8469 1.4834 1.1983
F -2.8231 1.9280 0.4035
F -2.3625 0.5122 1.9658
C -0.6839 0.9945 0.4195
C -0.4518 0.8811 -0.8917
C 0.9374 0.2997 -0.6806
C 1.1348 -1.0929 -1.2053
C 0.5901 -2.2754 -0.5456
O 1.9838 -1.9564 -0.4501
C 0.6610 0.4568 0.8492
H -1.0308 1.1117 -1.7735
H 1.7452 0.9422 -1.0337
H 1.2948 -1.1557 -2.2775
H 0.0292 -2.1683 0.3737
H 0.3643 -3.1537 -1.1356
H 1.3087 1.1770 1.3445
H 0.6539 -0.4684 1.4194

C=C[C@H](CF)C[C@H](C)C=C:

| conformer | shape | energy above the lowest (kcal/mol) |
| --- | --- | --- |
| 1 | C1-C2-C3-C4 -112°; C2-C3-C4-F5 179°; C2-C3-C6-C7 -60°; C3-C6-C7-C8 -61°; C6-C7-C9-C10 4° | 0.00 |
| 2 | C1-C2-C3-C4 -120°; C2-C3-C4-F5 -68°; C2-C3-C6-C7 178°; C3-C6-C7-C8 -174°; C6-C7-C9-C10 18° | 0.88 |
| 3 | C1-C2-C3-C4 12°; C2-C3-C4-F5 173°; C2-C3-C6-C7 -57°; C3-C6-C7-C8 -58°; C6-C7-C9-C10 -117° | 1.19 |
| 4 | C1-C2-C3-C4 -98°; C2-C3-C4-F5 177°; C2-C3-C6-C7 -74°; C3-C6-C7-C8 -168°; C6-C7-C9-C10 -128° | 1.25 |
| 5 | C1-C2-C3-C4 15°; C2-C3-C4-F5 -71°; C2-C3-C6-C7 -56°; C3-C6-C7-C8 -59°; C6-C7-C9-C10 121° | 1.65 |

C=C[C@H](CF)C[C@@H](C)C=C:

| conformer | shape | energy above the lowest (kcal/mol) |
| --- | --- | --- |
| 1 | C1-C2-C3-C4 -116°; C2-C3-C4-F5 -62°; C2-C3-C6-C7 -57°; C3-C6-C7-C8 176°; C6-C7-C9-C10 -116° | 0.00 |
| 2 | C1-C2-C3-C4 -120°; C2-C3-C4-F5 -67°; C2-C3-C6-C7 179°; C3-C6-C7-C8 57°; C6-C7-C9-C10 117° | 0.36 |
| 3 | C1-C2-C3-C4 -121°; C2-C3-C4-F5 -67°; C2-C3-C6-C7 179°; C3-C6-C7-C8 59°; C6-C7-C9-C10 -121° | 0.50 |
| 4 | C1-C2-C3-C4 -122°; C2-C3-C4-F5 -179°; C2-C3-C6-C7 77°; C3-C6-C7-C8 175°; C6-C7-C9-C10 129° | 0.88 |
| 5 | C1-C2-C3-C4 -119°; C2-C3-C4-F5 -65°; C2-C3-C6-C7 -159°; C3-C6-C7-C8 170°; C6-C7-C9-C10 129° | 1.14 |